Electron affinities of radicals, computed (isolated molecules, 298.15 K, ±0.6 kcal/mol)

radical	anion	electron affinity (kcal/mol)
CC(C)(C)C1CNCO[C](S(N)(=O)=O)C1	CC(C)(C)C1CNCO[C-](S(N)(=O)=O)C1	36.8
CC(C)(C)C1CNCOC(S([NH])(=O)=O)C1	CC(C)(C)C1CNCOC(S([NH-])(=O)=O)C1	80.2